Acidities, computed (gas phase, 298.15 K, from a machine-learned potential, ±0.5 kcal/mol)

**CN(C)C1COC([N+](=O)[O-])C1**

{"ion_formed": "CN(C)C1CO[C-]([N+](=O)[O-])C1", "atom": "C", "deprotonation_enthalpy_kcal_per_mol": 362.3}

**N#CC1CC(S)C(=O)O1**

{"ion_formed": "N#CC1CC([S-])C(=O)O1", "atom": "S", "deprotonation_enthalpy_kcal_per_mol": 328.2}
{"ion_formed": "N#CC1C[C-](S)C(=O)O1", "atom": "C", "deprotonation_enthalpy_kcal_per_mol": 343.8}
{"ion_formed": "N#C[C-]1CC(S)C(=O)O1", "atom": "C", "deprotonation_enthalpy_kcal_per_mol": 355.1}

**CC(=O)OC(N)C(=O)NCC(C)(C)C**

{"ion_formed": "CC(=O)OC(N)C(=O)[N-]CC(C)(C)C", "atom": "N", "deprotonation_enthalpy_kcal_per_mol": 350.9}
{"ion_formed": "[CH2-]C(=O)OC(N)C(=O)NCC(C)(C)C", "atom": "C", "deprotonation_enthalpy_kcal_per_mol": 356.7}
{"ion_formed": "CC(=O)O[C-](N)C(=O)NCC(C)(C)C", "atom": "C", "deprotonation_enthalpy_kcal_per_mol": 372.8}